**Geometry and vibrations, calculated (isolated molecules, Å, at the energy minimum)**

**C#Cc1coc(C=C)n1, C7H5NO**

14
C#Cc1coc(C=C)n1 C7H5NO
C -0.09 -0.07 0.72
H -1.51 0.26 -2.08
H -1.41 -0.35 3.88
H -2.32 -0.17 2.27
H 2.90 0.32 -4.14
H 0.73 -0.29 2.68
C 0.58 0.11 -1.29
C -1.38 -0.24 2.80
O -1.22 0.05 -0.03
C -0.21 -0.21 2.16
C 2.23 0.26 -3.32
N 1.00 -0.03 0.03
C 1.47 0.19 -2.39
C -0.78 0.16 -1.30

Frequencies (harmonic, cm-1): 77, 126, 163, 227, 264, 430, 447, 538, 586, 600, 621, 673, 677, 708, 784, 790, 953, 959, 1003, 1016, 1038, 1156, 1233, 1281, 1309, 1368, 1441, 1577, 1598, 1697, 2185, 3166, 3212, 3263, 3304, 3466
Zero-point energy: 2.724 eV
Entropy at 298.15 K (vibrations below 60 cm^-1 counted as 60): 365.9 J/(mol K)
Rotational constants (GHz): 6.884, 0.927, 0.817

**N[C@]1(NO)CCCCS1, C5H12N2OS**

21
N[C@]1(NO)CCCCS1 C5H12N2OS
H -1.55 2.26 -1.38
C 0.60 -0.11 1.06
N 1.89 -1.17 -0.64
N -0.47 -1.63 -0.50
O 1.95 -1.61 -2.00
H -0.28 2.53 0.73
H 0.83 -0.96 1.71
C -0.69 0.56 1.52
H -1.98 2.22 1.06
C -1.07 1.77 0.67
C -1.28 1.39 -0.78
H 2.23 -2.53 -1.91
H -0.57 0.87 2.56
H -2.08 0.65 -0.87
H -1.50 -0.16 1.48
C 0.55 -0.63 -0.37
H 2.54 -0.39 -0.62
H -0.27 -2.41 0.12
H -0.47 -1.98 -1.45
H 1.43 0.60 1.14
S 0.21 0.72 -1.56

Frequencies (harmonic, cm-1): 105, 141, 185, 218, 284, 306, 329, 350, 356, 403, 409, 419, 494, 603, 622, 699, 806, 850, 863, 898, 919, 933, 981, 1012, 1048, 1062, 1090, 1109, 1130, 1198, 1251, 1290, 1296, 1312, 1340, 1368, 1381, 1393, 1402, 1467, 1479, 1486, 1488, 1497, 1649, 3027, 3028, 3045, 3055, 3074, 3076, 3095, 3113, 3464, 3480, 3580, 3838
Zero-point energy: 4.947 eV
Entropy at 298.15 K (vibrations below 60 cm^-1 counted as 60): 390.8 J/(mol K)
Rotational constants (GHz): 2.345, 1.132, 0.940

**NS(=O)(=O)[C@H]1C[C@H](CCO)[C@H]2CNCC[C@H]2C1, C11H22N2O3S**

39
NS(=O)(=O)[C@H]1C[C@H](CCO)[C@H]2CNCC[C@H]2C1 C11H22N2O3S
H -1.04 -0.83 -3.71
N -0.07 -1.98 -2.30
H 1.86 -0.99 2.88
H 0.42 2.80 -0.98
H -2.10 -1.82 -2.73
O 0.39 -2.36 2.38
C 1.00 0.02 -1.23
H -0.10 -0.87 0.36
H -2.28 0.64 -2.19
C -0.39 2.10 -0.76
H 2.92 -0.91 0.67
H -1.81 -0.33 -0.81
H 0.01 1.26 -2.66
H 1.91 0.63 -1.32
C 1.68 -1.81 2.18
C 1.13 -1.16 -2.19
H 2.38 -2.60 2.43
H 1.79 1.43 0.96
O -2.90 2.01 0.89
C -1.22 -1.18 -2.69
H -0.27 -1.67 2.23
C -0.29 1.84 0.75
H -1.87 1.14 3.72
C 0.85 0.89 1.11
C 0.86 -0.38 0.25
H -0.14 2.80 1.24
H 1.97 -1.80 -1.93
C -1.47 0.02 -1.78
O -1.86 -0.13 1.65
C 1.92 -1.36 0.74
H 0.79 0.65 2.17
S -1.82 1.30 1.52
H -2.14 2.71 3.21
H 1.92 -2.25 0.11
H -1.33 2.61 -0.98
H -0.25 -2.44 -1.42
H 1.34 -0.76 -3.19
N -1.62 1.86 3.06
C -0.21 0.88 -1.66

Frequencies (harmonic, cm-1): 42, 51, 67, 88, 114, 158, 172, 182, 216, 245, 258, 282, 287, 325, 346, 357, 389, 396, 415, 432, 472, 480, 492, 517, 525, 547, 599, 640, 660, 683, 760, 767, 788, 826, 854, 873, 883, 901, 911, 919, 929, 962, 995, 1017, 1044, 1060, 1070, 1092, 1096, 1104, 1115, 1127, 1140, 1148, 1172, 1182, 1192, 1215, 1223, 1240, 1262, 1268, 1290, 1308, 1317, 1342, 1347, 1350, 1360, 1365, 1374, 1380, 1384, 1386, 1397, 1405, 1408, 1415, 1424, 1433, 1480, 1480, 1487, 1494, 1497, 1501, 1504, 1527, 1596, 2976, 2998, 3012, 3017, 3018, 3021, 3024, 3028, 3038, 3064, 3079, 3085, 3087, 3091, 3094, 3098, 3100, 3104, 3504, 3526, 3636, 3785
Zero-point energy: 9.374 eV
Entropy at 298.15 K (vibrations below 60 cm^-1 counted as 60): 534.0 J/(mol K)
Rotational constants (GHz): 0.545, 0.401, 0.296